# Proton affinities, calculated (gas phase, 298.15 K, machine-learned potential, ±0.02 eV)

## CC(O)(O)c1ccc(N)cc1

ion formed,atom,proton affinity (eV)
CC(O)(O)c1ccc([NH3+])cc1,N,9.169

## CCC(O)(O)CCC(=O)O

ion formed,atom,proton affinity (eV)
CCC(O)(O)CCC(O)=[OH+],O,9.159